Computed bonds broken and formed (gas phase, 298.15 K, bond dissociation enthalpies in kJ/mol, from a machine-learned potential, ±2 kJ/mol)

CN(C)CC=NCC=O + bromine (BrBr) → CN(C)CBr + O=CCN=CBr: ΔH -55.8 kJ/mol
  broken: C-C in CN(C)CC=NCC=O 345.7, Br-Br in bromine (BrBr) 192.5
  formed: C-Br in CN(C)CBr 289.7, C-Br in O=CCN=CBr 304.3

O=CC(=O)c1cccs1 + chlorine (ClCl) → O=C(Cl)c1cccs1 + O=CCl: ΔH -150.5 kJ/mol
  broken: C-C in O=CC(=O)c1cccs1 302.7, Cl-Cl in chlorine (ClCl) 242.0
  formed: C-Cl in O=C(Cl)c1cccs1 348.1, C-Cl in O=CCl 347.1